Reaction energies (calculated, isolated molecules, 298.15 K, ±0.4 to 1 kcal/mol):

reaction: reaction enthalpy (kcal/mol)
CSCC(N)(O)F + methane, C = CCSC + NC(O)F: 10.1
CSCC(N)(O)F = CSC=C(N)F + water, O: 21.1
CSCC(N)(O)F + chlorine, ClCl = NC(O)(F)CSCCl + hydrogen chloride, Cl: -27.2
CSCC(N)(O)F + chlorine, ClCl = CSC(Cl)C(N)(O)F + hydrogen chloride, Cl: -25.5
CSCC(N)(O)F + methane, C = CC(N)(O)F + dimethyl sulfide, CSC: 4.6
CSCC(N)(O)F + hydrogen peroxide, OO = CS(=O)CC(N)(O)F + water, O: -51.6
COC(=O)c1c[nH]c2cc(C(F)(F)F)ccc12 + methane, C = COC(=O)c1c[nH]c2cc(C)ccc12 + fluoroform, FC(F)F: 6.2
COC(=O)c1c[nH]c2cc(C(F)(F)F)ccc12 + nitric acid, O[N+](=O)[O-] = COC(=O)c1c([N+](=O)[O-])[nH]c2cc(C(F)(F)F)ccc12 + water, O: -20.9
COC(=O)c1c[nH]c2cc(C(F)(F)F)ccc12 + nitric acid, O[N+](=O)[O-] = COC(=O)c1c[nH]c2cc(C(F)(F)F)c([N+](=O)[O-])cc12 + water, O: -22.4
COC(=O)c1c[nH]c2cc(C(F)(F)F)ccc12 + chlorine, ClCl = COC(=O)c1c[nH]c2cc(C(F)(F)F)cc(Cl)c12 + hydrogen chloride, Cl: -23.0
COC(=O)c1c[nH]c2cc(C(F)(F)F)ccc12 + chlorine, ClCl = O=C(OCCl)c1c[nH]c2cc(C(F)(F)F)ccc12 + hydrogen chloride, Cl: -28.4
COC(=O)c1c[nH]c2cc(C(F)(F)F)ccc12 + water, O = methanol, CO + O=C(O)c1c[nH]c2cc(C(F)(F)F)ccc12: 4.7
COC(=O)c1c[nH]c2cc(C(F)(F)F)ccc12 + methane, C = methyl formate, COC=O + Cc1c[nH]c2cc(C(F)(F)F)ccc12: 11.5
COC(=O)c1c[nH]c2cc(C(F)(F)F)ccc12 + chlorine, ClCl = COC(=O)c1c(Cl)[nH]c2cc(C(F)(F)F)ccc12 + hydrogen chloride, Cl: -25.2
COC(=O)C1CC(C(C)(C)C)CO1 + chlorine, ClCl = CC(C)(C)C1COC(C(=O)OCCl)C1 + hydrogen chloride, Cl: -28.9
COC(=O)C1CC(C(C)(C)C)CO1 + water, O = CC(C)(C)C1COC(C(=O)O)C1 + methanol, CO: 3.7
COC(=O)C1CC(C(C)(C)C)CO1 + methane, C = CC1CC(C(C)(C)C)CO1 + methyl formate, COC=O: 5.8
COC(=O)C1CC(C(C)(C)C)CO1 + chlorine, ClCl = COC(=O)C1OCC(C(C)(C)C)C1Cl + hydrogen chloride, Cl: -29.0
COCc1cc(=O)[nH]c(=O)[nH]1 + nitric acid, O[N+](=O)[O-] = COCc1[nH]c(=O)[nH]c(=O)c1[N+](=O)[O-] + water, O: -21.9
COCc1cc(=O)[nH]c(=O)[nH]1 + chlorine, ClCl = COCc1[nH]c(=O)[nH]c(=O)c1Cl + hydrogen chloride, Cl: -25.4
COCc1cc(=O)[nH]c(=O)[nH]1 + chlorine, ClCl = O=c1cc(COCCl)[nH]c(=O)[nH]1 + hydrogen chloride, Cl: -30.5
COCc1cc(=O)[nH]c(=O)[nH]1 + chlorine, ClCl = COC(Cl)c1cc(=O)[nH]c(=O)[nH]1 + hydrogen chloride, Cl: -30.8
COCc1cc(=O)[nH]c(=O)[nH]1 + methane, C = dimethyl ether, COC + Cc1cc(=O)[nH]c(=O)[nH]1: 4.4
C=C(O)CBr + methane, C = C=C(C)O + bromomethane, CBr: 1.9
C=C(O)CBr + hydrogen chloride, Cl = OC(CCl)CBr: -11.5
C=C(O)CBr + hydrogen, [H][H] = CC(O)CBr: -28.1
C=C(O)CBr + hydrogen bromide, Br = CC(O)(Br)CBr: -18.3
C=C(O)CBr + hydrogen chloride, Cl = CC(O)(Cl)CBr: -17.2
C=C(O)CBr + 1,3-butadiene, C=CC=C = OC1(CBr)CC=CCC1: -39.6
C=C(O)CBr + water, O = OCC(O)CBr: -7.0
C=C(O)CBr + bromine, BrBr = OC(Br)(CBr)CBr: -26.5
CS(=O)(=O)c1cccc(CCC=O)c1 + water, O = CS(=O)(=O)c1cccc(CCC(O)O)c1: -7.1
CS(=O)(=O)c1cccc(CCC=O)c1 + methane, C = acetaldehyde, CC=O + CCc1cccc(S(C)(=O)=O)c1: 2.9
CS(=O)(=O)c1cccc(CCC=O)c1 + chlorine, ClCl = CS(=O)(=O)c1cccc(C(Cl)CC=O)c1 + hydrogen chloride, Cl: -28.5
CS(=O)(=O)c1cccc(CCC=O)c1 + nitric acid, O[N+](=O)[O-] = CS(=O)(=O)c1cc(CCC=O)ccc1[N+](=O)[O-] + water, O: -23.0
CS(=O)(=O)c1cccc(CCC=O)c1 + chlorine, ClCl = O=CCCc1cccc(S(=O)(=O)CCl)c1 + hydrogen chloride, Cl: -23.5
CS(=O)(=O)c1cccc(CCC=O)c1 + hydroxylamine, NO = CS(=O)(=O)c1cccc(CCC=NO)c1 + water, O: -12.2
CS(=O)(=O)c1cccc(CCC=O)c1 + nitric acid, O[N+](=O)[O-] = CS(=O)(=O)c1ccc([N+](=O)[O-])c(CCC=O)c1 + water, O: -26.6
CS(=O)(=O)c1cccc(CCC=O)c1 + methane, C = formaldehyde, C=O + CCCc1cccc(S(C)(=O)=O)c1: 10.9
CS(=O)(=O)CC(O)C(F)(F)F + methane, C = CC(O)C(F)(F)F + dimethyl sulfone, CS(C)(=O)=O: 0.9
CS(=O)(=O)CC(O)C(F)(F)F + chlorine, ClCl = O=S(=O)(CCl)CC(O)C(F)(F)F + hydrogen chloride, Cl: -21.9
CS(=O)(=O)CC(O)C(F)(F)F = CS(=O)(=O)CC(=O)C(F)(F)F + hydrogen, [H][H]: 26.7
CS(=O)(=O)CC(O)C(F)(F)F = CS(=O)(=O)C=CC(F)(F)F + water, O: 16.0
CS(=O)(=O)CC(O)C(F)(F)F + methane, C = CC(O)CS(C)(=O)=O + fluoroform, FC(F)F: 3.7
CS(=O)(=O)CC(O)C(F)(F)F + chlorine, ClCl = CS(=O)(=O)C(Cl)C(O)C(F)(F)F + hydrogen chloride, Cl: -22.7
c1ccc(Oc2cnco2)cc1 + chlorine, ClCl = Clc1cccc(Oc2cnco2)c1 + hydrogen chloride, Cl: -27.8
c1ccc(Oc2cnco2)cc1 + nitric acid, O[N+](=O)[O-] = O=[N+]([O-])c1ncoc1Oc1ccccc1 + water, O: -23.6
c1ccc(Oc2cnco2)cc1 + chlorine, ClCl = Clc1ncc(Oc2ccccc2)o1 + hydrogen chloride, Cl: -24.8
c1ccc(Oc2cnco2)cc1 + nitric acid, O[N+](=O)[O-] = O=[N+]([O-])c1ccc(Oc2cnco2)cc1 + water, O: -30.2